Conformers, calculated (gas phase, atoms numbered as in the SMILES, hydrogens last, ±0.1 kcal/mol):

CO[C@]1(F)C[C@H](C)[C@H](Cl)[C@@](Br)(C#N)N1C(=O)CC=O:

conformer: shape | relative energy (kcal/mol)
- 1: C1-O2-C3-F4 179°; C10-N14-C15-O16 0°; N14-C15-C17-C18 79°; C15-C17-C18-O19 -1° | 0.00
- 2: C1-O2-C3-F4 61°; C10-N14-C15-O16 2°; N14-C15-C17-C18 -178°; C15-C17-C18-O19 -133° | 1.22
- 3: C1-O2-C3-F4 174°; C10-N14-C15-O16 14°; N14-C15-C17-C18 -89°; C15-C17-C18-O19 161° | 1.40
- 4: C1-O2-C3-F4 62°; C10-N14-C15-O16 19°; N14-C15-C17-C18 137°; C15-C17-C18-O19 -150° | 1.80
- 5: C1-O2-C3-F4 45°; C10-N14-C15-O16 18°; N14-C15-C17-C18 -108°; C15-C17-C18-O19 5° | 2.17

CO[C@]1(F)C[C@H](C)[C@@H](Cl)[C@](Br)(C#N)N1C(=O)CC=O:

- 1: C1-O2-C3-F4 56°; C10-N14-C15-O16 14°; N14-C15-C17-C18 -112°; C15-C17-C18-O19 147° | 0.00
- 2: C1-O2-C3-F4 57°; C10-N14-C15-O16 11°; N14-C15-C17-C18 -105°; C15-C17-C18-O19 3° | 1.44
- 3: C1-O2-C3-F4 -180°; C10-N14-C15-O16 -11°; N14-C15-C17-C18 -167°; C15-C17-C18-O19 -134° | 2.48
- 4: C1-O2-C3-F4 -179°; C10-N14-C15-O16 -10°; N14-C15-C17-C18 -174°; C15-C17-C18-O19 133° | 3.14
- 5: C1-O2-C3-F4 47°; C10-N14-C15-O16 -151°; N14-C15-C17-C18 127°; C15-C17-C18-O19 -140° | 3.79

CO[C@]1(F)C[C@@H](C)[C@H](Cl)[C@](Br)(C#N)N1C(=O)CC=O:

- 1: C1-O2-C3-F4 56°; C10-N14-C15-O16 -21°; N14-C15-C17-C18 112°; C15-C17-C18-O19 -143° | 0.00
- 2: C1-O2-C3-F4 69°; C10-N14-C15-O16 9°; N14-C15-C17-C18 55°; C15-C17-C18-O19 -4° | 0.74
- 3: C1-O2-C3-F4 65°; C10-N14-C15-O16 1°; N14-C15-C17-C18 -174°; C15-C17-C18-O19 132° | 0.81
- 4: C1-O2-C3-F4 60°; C10-N14-C15-O16 -9°; N14-C15-C17-C18 -172°; C15-C17-C18-O19 135° | 2.39
- 5: C1-O2-C3-F4 -179°; C10-N14-C15-O16 -8°; N14-C15-C17-C18 -167°; C15-C17-C18-O19 -134° | 2.52

C#CC(=O)CCC(=O)[SiH3]:

- 1: C2-C3-C5-C6 177°; C3-C5-C6-C7 -69°; C5-C6-C7-O8 -18° | 0.00
- 2: C2-C3-C5-C6 -178°; C3-C5-C6-C7 -65°; C5-C6-C7-O8 -39° | 0.11
- 3: C2-C3-C5-C6 180°; C3-C5-C6-C7 180°; C5-C6-C7-O8 0° | 0.78
- 4: C2-C3-C5-C6 -178°; C3-C5-C6-C7 -179°; C5-C6-C7-O8 3° | 0.80
- 5: C2-C3-C5-C6 -180°; C3-C5-C6-C7 -180°; C5-C6-C7-O8 0° | 0.83

17
C#CC(=O)CCC(=O)[SiH3] conformer 1, 0.00 kcal/mol
C 3.5953 -1.4263 1.6074
C 2.4990 -0.9762 1.3824
C 1.1948 -0.4058 1.0763
O 0.2182 -0.6743 1.7404
C 1.1569 0.5410 -0.0983
C -0.2544 1.0120 -0.3789
C -1.1360 -0.0994 -0.9168
O -0.6522 -1.1149 -1.3817
Si -3.0479 0.0639 -0.8673
H 4.5503 -1.8383 1.8233
H 1.8249 1.3756 0.1238
H 1.5769 0.0195 -0.9592
H -0.7184 1.4274 0.5169
H -0.2556 1.8082 -1.1291
H -3.5259 -0.6975 0.2995
H -3.5888 -0.4960 -2.1152
H -3.4371 1.4813 -0.7235

17
C#CC(=O)CCC(=O)[SiH3] conformer 2, 0.11 kcal/mol
C -2.9019 -2.8627 -0.3431
C -2.1661 -1.9077 -0.3060
C -1.2648 -0.7697 -0.2153
O -1.1690 0.0338 -1.1187
C -0.4646 -0.6599 1.0585
C 0.3847 0.5970 1.0421
C 1.4308 0.5293 -0.0598
O 2.0052 -0.5198 -0.2913
Si 1.9014 2.0519 -1.1266
H -3.5558 -3.6982 -0.3986
H 0.1619 -1.5508 1.1330
H -1.1537 -0.6841 1.9042
H 0.9233 0.6991 1.9878
H -0.2334 1.4846 0.9152
H 1.6729 1.6955 -2.5348
H 1.0989 3.2326 -0.7527
H 3.3303 2.3292 -0.8939

17
C#CC(=O)CCC(=O)[SiH3] conformer 3, 0.78 kcal/mol
C 2.5268 -3.6038 -0.6874
C 1.5580 -2.8852 -0.6717
C 0.4078 -1.9906 -0.6331
O -0.6766 -2.3481 -1.0385
C 0.6723 -0.6231 -0.0602
C -0.5649 0.2480 -0.0536
C -0.3175 1.6228 0.5194
O 0.7808 1.9605 0.9250
Si -1.7378 2.9132 0.6337
H 3.3664 -4.2545 -0.7063
H 1.0757 -0.7465 0.9470
H 1.4806 -0.1619 -0.6314
H -0.9719 0.3668 -1.0619
H -1.3746 -0.2185 0.5145
H -1.3328 4.0860 -0.1588
H -1.8912 3.2780 2.0517
H -3.0012 2.3570 0.1115

17
C#CC(=O)CCC(=O)[SiH3] conformer 4, 0.80 kcal/mol
C 3.5289 -2.6997 -0.0262
C 2.3756 -2.3502 0.0293
C 0.9984 -1.8754 0.0842
O 0.0754 -2.6432 0.2467
C 0.8266 -0.3878 -0.0770
C -0.6202 0.0431 0.0290
C -0.8068 1.5308 -0.1630
O 0.1299 2.2623 -0.4313
Si -2.5478 2.3139 0.0612
H 4.5380 -3.0284 -0.0742
H 1.4472 0.1127 0.6688
H 1.2552 -0.0980 -1.0387
H -1.0473 -0.2373 0.9960
H -1.2413 -0.4740 -0.7073
H -3.6023 1.3479 -0.3036
H -2.6180 3.5168 -0.7802
H -2.6915 2.6665 1.4865

C#CCCC(=O)OC(=O)CBr:

- 1: C2-C3-C4-C5 179°; C3-C4-C5-O6 1°; C4-C5-O7-C8 -164°; C5-O7-C8-O9 -144°; O7-C8-C10-Br11 46° | 0.00
- 2: C2-C3-C4-C5 69°; C3-C4-C5-O6 17°; C4-C5-O7-C8 -163°; C5-O7-C8-O9 -145°; O7-C8-C10-Br11 48° | 0.47
- 3: C2-C3-C4-C5 -70°; C3-C4-C5-O6 -12°; C4-C5-O7-C8 -166°; C5-O7-C8-O9 -143°; O7-C8-C10-Br11 46° | 0.52
- 4: C2-C3-C4-C5 -179°; C3-C4-C5-O6 16°; C4-C5-O7-C8 -40°; C5-O7-C8-O9 -18°; O7-C8-C10-Br11 -78° | 1.15
- 5: C2-C3-C4-C5 68°; C3-C4-C5-O6 29°; C4-C5-O7-C8 -42°; C5-O7-C8-O9 -17°; O7-C8-C10-Br11 -78° | 1.27

18
C#CCCC(=O)OC(=O)CBr conformer 1, 0.00 kcal/mol
C 1.0112 3.9289 -1.7028
C 1.1460 2.8659 -1.1519
C 1.2690 1.5641 -0.5013
C 0.0327 0.7081 -0.7505
C 0.1505 -0.6369 -0.1028
O 1.0672 -1.0334 0.5576
O -0.9433 -1.4060 -0.4104
C -1.2263 -2.5515 0.3103
O -1.6816 -3.4928 -0.2589
C -1.0212 -2.5140 1.8030
Br -1.7657 -0.9101 2.5915
H 0.9031 4.8691 -2.1832
H 2.1546 1.0485 -0.8712
H 1.4125 1.6981 0.5704
H -0.8657 1.1878 -0.3603
H -0.1385 0.5581 -1.8166
H -1.5391 -3.3622 2.2311
H 0.0345 -2.5218 2.0459

18
C#CCCC(=O)OC(=O)CBr conformer 2, 0.47 kcal/mol
C 2.4952 1.4256 2.3277
C 1.3038 1.3925 2.1516
C -0.1334 1.3631 1.8881
C -0.4355 1.2617 0.3970
C -0.0509 -0.0745 -0.1658
O 0.1620 -1.0737 0.4556
O 0.0384 -0.0022 -1.5344
C 0.0321 -1.1483 -2.3071
O 0.6917 -1.1779 -3.2980
C -0.8851 -2.2715 -1.8973
Br -2.6741 -1.6276 -1.5296
H 3.5431 1.4477 2.4944
H -0.5801 0.5168 2.4089
H -0.5897 2.2705 2.2821
H -1.5064 1.3742 0.2129
H 0.0711 2.0404 -0.1699
H -0.9499 -2.9665 -2.7242
H -0.5324 -2.7501 -0.9921

18
C#CCCC(=O)OC(=O)CBr conformer 3, 0.52 kcal/mol
C -1.9115 2.3771 0.9243
C -0.9028 1.9167 1.3951
C 0.3406 1.3580 1.9218
C 1.1937 0.7267 0.8269
C 0.5842 -0.5358 0.2919
O -0.3253 -1.1472 0.7704
O 1.2775 -0.9591 -0.8142
C 0.7459 -1.9231 -1.6515
O 1.4753 -2.7259 -2.1427
C -0.7257 -1.8445 -1.9666
Br -1.2609 -0.0449 -2.4368
H -2.8068 2.7788 0.5200
H 0.1087 0.6115 2.6807
H 0.9136 2.1498 2.4033
H 1.3475 1.4120 -0.0053
H 2.1816 0.4648 1.2103
H -1.3187 -2.1338 -1.1072
H -0.9169 -2.4814 -2.8204

18
C#CCCC(=O)OC(=O)CBr conformer 4, 1.15 kcal/mol
C -0.7049 3.6288 1.7486
C -1.0331 2.4788 1.6020
C -1.3988 1.0808 1.3904
C -0.5455 0.4563 0.2885
C -0.9417 -0.9739 0.0573
O -1.9492 -1.4892 0.4220
O 0.0214 -1.7963 -0.5471
C 0.8060 -1.3368 -1.5557
O 0.5703 -0.3691 -2.2196
C 1.9957 -2.2333 -1.7404
Br 3.2763 -1.8153 -0.3451
H -0.4255 4.6438 1.8843
H -2.4516 1.0086 1.1220
H -1.2747 0.5241 2.3191
H 0.5152 0.4991 0.5375
H -0.6648 0.9999 -0.6468
H 2.4707 -2.0278 -2.6904
H 1.7339 -3.2786 -1.6266

N#C[C@H]1CCN(C=O)C1:

- 1: C5-N6-C7-O8 -178° | 0.00
- 2: C5-N6-C7-O8 -180° | 0.16

17
N#C[C@H]1CCN(C=O)C1 conformer 1, 0.00 kcal/mol
N 2.1821 -0.9906 -2.1328
C 1.1582 -0.5500 -1.8252
C -0.1389 -0.0183 -1.3970
C -0.8965 -1.0714 -0.5699
C -0.2191 -0.9757 0.7921
N 0.0909 0.4469 0.8847
C 0.3635 1.1184 2.0225
O 0.5912 2.3117 2.0675
C 0.0392 1.1338 -0.3979
H -0.6912 0.2950 -2.2800
H -0.8471 -2.0670 -1.0014
H -1.9393 -0.7659 -0.4941
H -0.8673 -1.2905 1.6072
H 0.6911 -1.5787 0.8121
H 0.3568 0.4755 2.9149
H 0.9420 1.7165 -0.5648
H -0.8158 1.8102 -0.4378

17
N#C[C@H]1CCN(C=O)C1 conformer 2, 0.16 kcal/mol
N 1.8654 3.2180 0.0971
C 1.5221 2.1139 0.0999
C 1.0684 0.7276 0.1188
C 0.2529 0.3673 1.3694
C -0.4226 -0.9326 0.9495
N -0.6414 -0.7309 -0.4797
C -1.4502 -1.4841 -1.2545
O -1.6167 -1.3031 -2.4445
C 0.1097 0.3878 -1.0295
H 1.9454 0.0811 0.0612
H 0.8683 0.2616 2.2585
H -0.4922 1.1419 1.5485
H -1.3621 -1.1017 1.4720
H 0.2340 -1.7871 1.1288
H -1.9515 -2.2883 -0.6948
H 0.6198 0.1008 -1.9458
H -0.5491 1.2280 -1.2549